**Geometry (computed, isolated molecules, Å, at the energy minimum)**

24
C8H13BO2
H -1.0540 -0.5440 2.6798
H 1.0576 -1.6606 2.2530
C 0.2873 1.3146 -2.1295
C -0.9345 -0.9517 1.6766
H 1.1048 -0.7229 -2.3524
O 1.5242 1.2747 1.3517
C 0.2532 -1.9228 1.5583
C 0.1467 -0.6311 -0.4185
H -1.7459 0.4377 -2.1289
B 0.1653 1.3231 1.2327
H 1.8786 0.4870 0.9288
H -0.0313 -2.9510 1.7820
H 1.3600 -2.4004 -0.3892
C 0.6846 -1.7315 0.1278
H -0.8056 0.1269 -3.6576
H -1.6067 0.5215 0.1960
H 0.0289 1.9996 -1.3353
C -0.7811 0.3833 -2.6099
C -0.6686 0.1358 0.5991
C 0.3714 -0.1561 -1.7946
H 0.1160 3.0368 2.1282
H -1.8536 -1.4797 1.4215
H 0.9934 1.7011 -2.8479
O -0.4906 2.4094 1.7283
SMILES: OB(O)[C@@H]1CCC=C1C1CC1

29
C8H19NSi
N -0.1669 -0.1571 3.5394
H -2.3360 -0.2895 -0.0508
H -0.4696 -1.1230 3.5107
H 0.6935 -2.0979 -1.3104
H 1.9855 0.4339 -0.4691
C -0.6091 2.4273 -0.6538
C 1.1995 -1.6672 -0.4460
C -1.9144 -0.3140 -1.0559
H -1.3150 2.9191 -1.3254
H 0.3204 2.9987 -0.6757
H 0.7315 -0.1558 4.0060
H 1.1401 1.2262 -3.1165
C 1.0822 -0.1293 -0.2172
H -1.0141 2.4870 0.3564
H 2.2389 -1.9927 -0.4561
H -2.6599 0.1033 -1.7357
H 0.4186 -0.3679 -3.3290
H 0.3064 1.3946 2.2412
H -1.7672 -1.3594 -1.3327
H -1.0141 0.3668 1.7242
C 0.5499 -1.8879 0.9352
H 0.9377 -2.6945 1.5544
H 1.9216 -0.4321 1.7693
H -0.5416 1.0798 -3.6255
C -0.0209 0.3549 2.1782
C 0.2250 0.6478 -2.9801
Si -0.3191 0.6589 -1.1898
C 0.9303 -0.4376 1.3045
H -0.5332 -1.9923 0.8501
SMILES: C[Si](C)(C)[C@@H]1CC[C@@H]1CN

29
C8H19NSi
H 1.5419 -2.9611 0.6011
H -2.1541 1.9112 -1.1711
H 3.6504 -0.7014 0.7025
H 0.5345 -2.1424 1.7910
H -2.3269 0.3237 -3.0528
H -3.3578 0.6401 -0.9652
H 0.1528 1.6308 -0.2004
C -2.2865 0.8256 -1.0676
Si 1.2707 -0.5762 0.0001
H -2.5745 0.7851 2.1843
H 2.6841 0.1476 1.9081
C 1.5936 -0.7915 -1.8310
N -1.8055 0.0708 -2.2242
H 1.7920 0.1653 -2.3182
H -0.8397 0.3096 -2.4100
C -1.5814 0.3767 0.1884
H -1.7634 -0.6888 0.3453
H -0.1417 -2.6008 0.2265
C -0.0604 0.6983 0.3366
C 2.8375 0.0141 0.8361
C -1.8420 1.1764 1.4804
H -2.0918 2.2119 1.2440
H -0.1709 0.1762 2.4792
H 3.1662 0.9705 0.4264
H 0.7452 -1.2626 -2.3288
C 0.7510 -2.2195 0.7244
H 0.1586 1.9008 2.2551
H 2.4663 -1.4269 -1.9918
C -0.3482 1.0363 1.8316
SMILES: C[Si](C)(C)[C@@H]1CC[C@H]1CN